## Conformers, calculated (gas phase, atoms numbered as in the SMILES, hydrogens last, ±0.4 kJ/mol)

### C(=N\c1ncns1)/[C@H]1C[C@H]2CCNC[C@@H]2CN1

conformer,shape,relative energy (kJ/mol)
1,C1-N2-C3-N4 12°; N2-C1-C8-C9 -138°; C1 on C8 equatorial; C11 on C10 equatorial; C14 on C15 equatorial; C9 on C10 equatorial; C16 on C15 equatorial,0.0
2,C1-N2-C3-N4 27°; N2-C1-C8-C9 110°; C1 on C8 equatorial; C11 on C10 equatorial; C14 on C15 equatorial; C9 on C10 equatorial; C16 on C15 equatorial,0.2
3,C1-N2-C3-N4 -26°; N2-C1-C8-C9 108°; C1 on C8 equatorial; C11 on C10 equatorial; C14 on C15 equatorial; C9 on C10 equatorial; C16 on C15 equatorial,0.5
4,C1-N2-C3-N4 15°; N2-C1-C8-C9 108°,26.7
5,C1-N2-C3-N4 -30°; N2-C1-C8-C9 6°,27.1

### Cc1ccc(C/C=C/c2ccc(N)cc2)cc1

conformer,shape,relative energy (kJ/mol)
1,C4-C5-C6-C7 -62°; C5-C6-C7-C8 120°; C7-C8-C9-C10 -179°; C11-C12-N13-H29 -157°,0.0
2,C4-C5-C6-C7 -128°; C5-C6-C7-C8 -118°; C7-C8-C9-C10 -7°; C11-C12-N13-H29 -27°,0.0
3,C4-C5-C6-C7 53°; C5-C6-C7-C8 -118°; C7-C8-C9-C10 4°; C11-C12-N13-H29 -27°,0.1
4,C4-C5-C6-C7 -87°; C5-C6-C7-C8 -1°; C7-C8-C9-C10 169°; C11-C12-N13-H29 -27°,0.2
5,C4-C5-C6-C7 -115°; C5-C6-C7-C8 -118°; C7-C8-C9-C10 -172°; C11-C12-N13-H29 -156°,0.2

### Cc1ccc(C/C=C\c2ccc(N)cc2)cc1

conformer,shape,relative energy (kJ/mol)
1,C4-C5-C6-C7 -151°; C5-C6-C7-C8 -106°; C7-C8-C9-C10 -149°; C11-C12-N13-H29 -157°,0.0
2,C4-C5-C6-C7 115°; C5-C6-C7-C8 134°; C7-C8-C9-C10 -143°; C11-C12-N13-H29 28°,2.0
3,C4-C5-C6-C7 117°; C5-C6-C7-C8 133°; C7-C8-C9-C10 -142°; C11-C12-N13-H29 156°,2.0
4,C4-C5-C6-C7 66°; C5-C6-C7-C8 -130°; C7-C8-C9-C10 -42°; C11-C12-N13-H29 27°,2.1
5,C4-C5-C6-C7 91°; C5-C6-C7-C8 -137°; C7-C8-C9-C10 146°; C11-C12-N13-H29 -157°,2.8